Reaction enthalpies from bond strengths (computed, isolated molecules, 298.15 K, bond dissociation enthalpies in kJ/mol, ±2 kJ/mol)

COC(=O)c1cccnc1Br + OO → COC(=O)O + Oc1cccnc1Br
Broken: C-C in COC(=O)c1cccnc1Br 432, O-O in OO 210
Formed: C-O in COC(=O)O 468, C-O in Oc1cccnc1Br 481
ΔH = 642 - 949 = -307 kJ/mol